# Computed conformers (gas phase, atoms numbered as in the SMILES, hydrogens last, machine-learned potential, ±0.4 kJ/mol)

## CS(=O)(=O)c1cc(F)c(OC(F)(F)F)cn1

{"conformer": "1", "shape": "C1-S2-C5-C6 -137°; C7-C9-O10-C11 -97°; C9-O10-C11-F12 -65°", "energy_above_the_lowest_kj_per_mol": 0.0}
{"conformer": "2", "shape": "C1-S2-C5-C6 -132°; C7-C9-O10-C11 179°; C9-O10-C11-F12 -60°", "energy_above_the_lowest_kj_per_mol": 2.6}
{"conformer": "3", "shape": "C1-S2-C5-C6 -180°; C7-C9-O10-C11 180°; C9-O10-C11-F12 -61°", "energy_above_the_lowest_kj_per_mol": 6.1}
{"conformer": "4", "shape": "C1-S2-C5-C6 135°; C7-C9-O10-C11 -59°; C9-O10-C11-F12 -140°", "energy_above_the_lowest_kj_per_mol": 7.2}

## COC=C=Cc1cccs1

{"conformer": "1", "shape": "C1-O2-C3-C4 -2°; C4-C5-C6-C7 179°", "energy_above_the_lowest_kj_per_mol": 0.0}
{"conformer": "2", "shape": "C1-O2-C3-C4 1°; C4-C5-C6-C7 1°", "energy_above_the_lowest_kj_per_mol": 4.6}
{"conformer": "3", "shape": "C1-O2-C3-C4 156°; C4-C5-C6-C7 -180°", "energy_above_the_lowest_kj_per_mol": 16.4}
{"conformer": "4", "shape": "C1-O2-C3-C4 -177°; C4-C5-C6-C7 -1°", "energy_above_the_lowest_kj_per_mol": 20.9}

## CC(=O)C/C=N/CCN

{"conformer": "1", "shape": "C1-C2-C4-C5 84°; C2-C4-C5-N6 -98°; C5-N6-C7-C8 -117°; N6-C7-C8-N9 65°; C7-C8-N9-H20 174°", "energy_above_the_lowest_kj_per_mol": 0.0}
{"conformer": "2", "shape": "C1-C2-C4-C5 86°; C2-C4-C5-N6 -105°; C5-N6-C7-C8 126°; N6-C7-C8-N9 64°; C7-C8-N9-H20 -57°", "energy_above_the_lowest_kj_per_mol": 0.7}
{"conformer": "3", "shape": "C1-C2-C4-C5 167°; C2-C4-C5-N6 -125°; C5-N6-C7-C8 130°; N6-C7-C8-N9 63°; C7-C8-N9-H20 -57°", "energy_above_the_lowest_kj_per_mol": 1.1}
{"conformer": "4", "shape": "C1-C2-C4-C5 168°; C2-C4-C5-N6 -126°; C5-N6-C7-C8 -126°; N6-C7-C8-N9 -61°; C7-C8-N9-H20 -65°", "energy_above_the_lowest_kj_per_mol": 1.4}
{"conformer": "5", "shape": "C1-C2-C4-C5 -168°; C2-C4-C5-N6 126°; C5-N6-C7-C8 119°; N6-C7-C8-N9 176°; C7-C8-N9-H20 59°", "energy_above_the_lowest_kj_per_mol": 4.6}

## CC(=O)C/C=N\CCN

{"conformer": "1", "shape": "C1-C2-C4-C5 -57°; C2-C4-C5-N6 -79°; C5-N6-C7-C8 114°; N6-C7-C8-N9 -69°; C7-C8-N9-H20 -71°", "energy_above_the_lowest_kj_per_mol": 0.0}
{"conformer": "2", "shape": "C1-C2-C4-C5 -31°; C2-C4-C5-N6 -71°; C5-N6-C7-C8 144°; N6-C7-C8-N9 -59°; C7-C8-N9-H20 -173°", "energy_above_the_lowest_kj_per_mol": 2.0}
{"conformer": "3", "shape": "C1-C2-C4-C5 79°; C2-C4-C5-N6 -103°; C5-N6-C7-C8 -108°; N6-C7-C8-N9 65°; C7-C8-N9-H20 -72°", "energy_above_the_lowest_kj_per_mol": 3.2}
{"conformer": "4", "shape": "C1-C2-C4-C5 -76°; C2-C4-C5-N6 110°; C5-N6-C7-C8 176°; N6-C7-C8-N9 -63°; C7-C8-N9-H20 178°", "energy_above_the_lowest_kj_per_mol": 4.6}
{"conformer": "5", "shape": "C1-C2-C4-C5 -76°; C2-C4-C5-N6 109°; C5-N6-C7-C8 176°; N6-C7-C8-N9 59°; C7-C8-N9-H20 64°", "energy_above_the_lowest_kj_per_mol": 6.4}